Dissociation curves, calculated (gas phase, molecules kept rigid in the shapes that they have in contact, zero with the same shapes far apart, ±0.004 eV)

[Cl-] and NC=O, Cl···H:

distance (Å): energy (eV)
- 1.67: -0.696
- 1.87: -0.964
- 2.07: -1.024
- 2.27: -0.990
- 2.47: -0.917
- 2.77: -0.790
- 3.07: -0.672
- 3.57: -0.518
- 4.07: -0.409
- 5.07: -0.274
- 6.07: -0.195
- 8.07: -0.116

CC(C)[C@@H](C)Cl and Oc1ccccc1, Cl···H:

- 2.00: -0.146
- 2.20: -0.262
- 2.40: -0.288
- 2.60: -0.273
- 2.80: -0.242
- 3.10: -0.190
- 3.40: -0.144
- 3.90: -0.090
- 4.40: -0.057
- 5.40: -0.025
- 6.40: -0.013
- 8.40: -0.005

C=CBr and Nc1ccccc1, Br···C:

- 3.34: -0.122
- 3.54: -0.197
- 3.74: -0.215
- 3.94: -0.204
- 4.14: -0.182
- 4.44: -0.145
- 4.74: -0.112
- 5.24: -0.071
- 5.74: -0.046
- 6.74: -0.020
- 7.74: -0.010
- 9.74: -0.003

CC(=S)P(C)C and c1ccoc1, S···C:

- 3.37: -0.104
- 3.57: -0.162
- 3.77: -0.176
- 3.97: -0.168
- 4.17: -0.151
- 4.47: -0.121
- 4.77: -0.094
- 5.27: -0.061
- 5.77: -0.039
- 6.77: -0.018
- 7.77: -0.009
- 9.77: -0.003